## Conformers, calculated (isolated molecules, atoms numbered as in the SMILES, hydrogens last, machine-learned potential, ±0.1 kcal/mol)

### CC(=O)C[Si](C)(C)[C@H]1CC[C@]2(S(N)(=O)=O)CN[C@H]12

conformer,shape,energy above the lowest (kcal/mol)
1,C1-C2-C4-Si5 -100°; C2-C4-Si5-C6 50°; C4-Si5-C8-C9 -147°; C10-C11-S12-N13 -63°; C11-S12-N13-H35 -122°,0.00
2,C1-C2-C4-Si5 -98°; C2-C4-Si5-C6 179°; C4-Si5-C8-C9 94°; C10-C11-S12-N13 -63°; C11-S12-N13-H35 -124°,0.24
3,C1-C2-C4-Si5 71°; C2-C4-Si5-C6 177°; C4-Si5-C8-C9 -60°; C10-C11-S12-N13 66°; C11-S12-N13-H35 150°; hydrogen bond N13-H···O3 2.07 Å,0.42
4,C1-C2-C4-Si5 164°; C2-C4-Si5-C6 63°; C4-Si5-C8-C9 -49°; C10-C11-S12-N13 166°; C11-S12-N13-H35 136°; hydrogen bond N13-H···O3 2.03 Å,0.65
5,C1-C2-C4-Si5 -97°; C2-C4-Si5-C6 -175°; C4-Si5-C8-C9 93°; C10-C11-S12-N13 179°; C11-S12-N13-H35 117°,1.04

### CC(=O)C[Si](C)(C)[C@H]1CC[C@]2(S(N)(=O)=O)CN[C@@H]12

conformer,shape,energy above the lowest (kcal/mol)
1,C1-C2-C4-Si5 -87°; C2-C4-Si5-C6 172°; C4-Si5-C8-C9 -112°; C10-C11-S12-N13 172°; C11-S12-N13-H35 79°; hydrogen bond N13-H···O3 1.88 Å,0.00
2,C1-C2-C4-Si5 -99°; C2-C4-Si5-C6 58°; C4-Si5-C8-C9 -165°; C10-C11-S12-N13 -85°; C11-S12-N13-H35 121°,2.28
3,C1-C2-C4-Si5 -95°; C2-C4-Si5-C6 -171°; C4-Si5-C8-C9 92°; C10-C11-S12-N13 -93°; C11-S12-N13-H35 -113°; hydrogen bond N17-H···O14 2.20 Å,2.99
4,C1-C2-C4-Si5 97°; C2-C4-Si5-C6 -54°; C4-Si5-C8-C9 61°; C10-C11-S12-N13 -86°; C11-S12-N13-H35 -115°; hydrogen bond N17-H···O14 2.19 Å,3.17
5,C1-C2-C4-Si5 -167°; C2-C4-Si5-C6 -62°; C4-Si5-C8-C9 -44°; C10-C11-S12-N13 158°; C11-S12-N13-H35 108°; hydrogen bond N13-H···N17 1.99 Å,3.63

### CC(=O)C[Si](C)(C)[C@H]1CC[C@@]2(S(N)(=O)=O)CN[C@H]12

conformer,shape,energy above the lowest (kcal/mol)
1,C1-C2-C4-Si5 -108°; C2-C4-Si5-C6 160°; C4-Si5-C8-C9 176°; C10-C11-S12-N13 -168°; C11-S12-N13-H35 31°; hydrogen bond N13-H···N17 2.14 Å,0.00
2,C1-C2-C4-Si5 -98°; C2-C4-Si5-C6 35°; C4-Si5-C8-C9 -74°; C10-C11-S12-N13 -146°; C11-S12-N13-H35 89°; hydrogen bond N13-H···N17 2.14 Å,0.14
3,C1-C2-C4-Si5 -74°; C2-C4-Si5-C6 -162°; C4-Si5-C8-C9 -51°; C10-C11-S12-N13 85°; C11-S12-N13-H35 118°; hydrogen bond N17-H···O15 2.19 Å,2.47
4,C1-C2-C4-Si5 -101°; C2-C4-Si5-C6 52°; C4-Si5-C8-C9 180°; C10-C11-S12-N13 85°; C11-S12-N13-H35 -117°; hydrogen bond N17-H···O15 2.18 Å,3.53
5,C1-C2-C4-Si5 -97°; C2-C4-Si5-C6 -177°; C4-Si5-C8-C9 61°; C10-C11-S12-N13 84°; C11-S12-N13-H35 -118°; hydrogen bond N17-H···O14 2.20 Å,3.60

### [O-]/[O+]=C/CCl

conformer,shape,energy above the lowest (kcal/mol)
1,O2-C3-C4-Cl5 113°,0.00
2,O2-C3-C4-Cl5 -179°,2.07

### C[Si](C)(C)[C@H]1CC[C@H](C(=O)N[C@H]2CCCNC2)C1

conformer,shape,energy above the lowest (kcal/mol)
1,C1-Si2-C5-C6 58°; C7-C8-C9-O10 -159°; C8-C9-N11-C12 -177°; C9-N11-C12-C13 78°; N11 on C12 axial,0.00
2,C1-Si2-C5-C6 -58°; C7-C8-C9-O10 -51°; C8-C9-N11-C12 180°; C9-N11-C12-C13 162°; N11 on C12 axial,1.49
3,C1-Si2-C5-C6 177°; C7-C8-C9-O10 -66°; C8-C9-N11-C12 -174°; C9-N11-C12-C13 160°; N11 on C12 axial,1.66
4,C1-Si2-C5-C6 -58°; C7-C8-C9-O10 -75°; C8-C9-N11-C12 -175°; C9-N11-C12-C13 -127°; N11 on C12 axial; hydrogen bond N16-H···O10 2.16 Å,4.18
5,C1-Si2-C5-C6 60°; C7-C8-C9-O10 -91°; C8-C9-N11-C12 -171°; C9-N11-C12-C13 72°,7.15

### C[Si](C)(C)[C@H]1CC[C@H](C(=O)N[C@@H]2CCCNC2)C1

conformer,shape,energy above the lowest (kcal/mol)
1,C1-Si2-C5-C6 -60°; C7-C8-C9-O10 -65°; C8-C9-N11-C12 -176°; C9-N11-C12-C13 -161°; N11 on C12 equatorial,0.00
2,C1-Si2-C5-C6 -60°; C7-C8-C9-O10 -53°; C8-C9-N11-C12 179°; C9-N11-C12-C13 -157°; N11 on C12 equatorial,0.08
3,C1-Si2-C5-C6 65°; C7-C8-C9-O10 -93°; C8-C9-N11-C12 -171°; C9-N11-C12-C13 -164°; N11 on C12 equatorial,0.13
4,C1-Si2-C5-C6 64°; C7-C8-C9-O10 -104°; C8-C9-N11-C12 179°; C9-N11-C12-C13 -93°; N11 on C12 equatorial,1.42
5,C1-Si2-C5-C6 180°; C7-C8-C9-O10 -58°; C8-C9-N11-C12 178°; C9-N11-C12-C13 -76°; N11 on C12 axial,1.69